Calculated vibrations (isolated molecules, harmonic)

C=C(/C=C\C1CC1)c1ccc(Cl)cc1, C13H13Cl:

Vibrational wavenumbers, cm⁻¹: 23, 47, 62, 87, 124, 155, 222, 238, 282, 304, 320, 401, 417, 419, 456, 521, 557, 629, 646, 688, 730, 750, 772, 794, 799, 838, 843, 855, 873, 916, 924, 952, 970, 975, 986, 994, 1033, 1052, 1077, 1112, 1122, 1130, 1141, 1163, 1198, 1206, 1221, 1277, 1290, 1314, 1329, 1351, 1425, 1442, 1470, 1474, 1512, 1530, 1610, 1643, 1661, 1690, 3131, 3144, 3149, 3151, 3157, 3188, 3191, 3192, 3212, 3213, 3231, 3244, 3245
Zero-point energy: 5.981 eV
Entropy at 298.15 K (vibrations below 60 cm^-1 counted as 60): 478.5 J/(mol K)
Rotational constants (GHz): 1.910, 0.222, 0.208

COc1ccc(C[P@@H]C(=O)O)cc1, C9H11O3P:

Vibrational wavenumbers, cm⁻¹: 28, 40, 70, 84, 108, 141, 198, 242, 265, 320, 338, 372, 424, 439, 441, 518, 523, 552, 644, 649, 670, 709, 725, 759, 780, 827, 841, 847, 858, 942, 955, 974, 1031, 1083, 1123, 1145, 1171, 1183, 1199, 1214, 1225, 1269, 1288, 1334, 1337, 1352, 1454, 1457, 1480, 1506, 1518, 1554, 1629, 1664, 1763, 2433, 3022, 3054, 3090, 3107, 3158, 3168, 3192, 3206, 3220, 3737
Zero-point energy: 5.062 eV
Entropy at 298.15 K (vibrations below 60 cm^-1 counted as 60): 477.1 J/(mol K)
Rotational constants (GHz): 1.360, 0.362, 0.325